Bond strengths, computed (isolated molecules, 298.15 K, ±0.5 kcal/mol):

OCCCC(=S)OCCF:

bond: radicals formed | bond dissociation enthalpy (kcal/mol)
- C-O: [O]C(=S)CCCO + [CH2]CF | 64.2
- C-C: [CH2]CO + [CH2]C(=S)OCCF | 80.4
- C-C: [CH2]O + [CH2]CC(=S)OCCF | 88.4
- C-H: OCC[CH]C(=S)OCCF + [H] | 88.5
- C-C: [CH2]OC(=S)CCCO + [CH2]F | 90.2
- C-C: [CH2]CCO + FCCO[C]=S | 91.5
- C-H: O[CH]CCC(=S)OCCF + [H] | 94.5
- C-O: [OH] + [CH2]CCC(=S)OCCF | 95.3
- C-O: OCCC[C]=S + [O]CCF | 96.9
- C-H: OCCCC(=S)O[CH]CF + [H] | 98.0
- C-H: OCCCC(=S)OC[CH]F + [H] | 99.5
- C-H: OC[CH]CC(=S)OCCF + [H] | 99.5
- O-H: [O]CCCC(=S)OCCF + [H] | 106.3
- C-F: [CH2]COC(=S)CCCO + [F] | 111.6

OCCCC(=S)OCOC(F)(F)F:

- C-O: [O]C(=S)CCCO + [CH2]OC(F)(F)F | 64.4
- C-C: [CH2]CO + [CH2]C(=S)OCOC(F)(F)F | 78.8
- C-H: OCC[CH]C(=S)OCOC(F)(F)F + [H] | 87.0
- C-C: [CH2]O + [CH2]CC(=S)OCOC(F)(F)F | 87.8
- C-O: OCCC[C]=S + [O]COC(F)(F)F | 91.9
- C-C: [CH2]CCO + FC(F)(F)OCO[C]=S | 91.9
- C-O: [OH] + [CH2]CCC(=S)OCOC(F)(F)F | 94.6
- C-H: O[CH]CCC(=S)OCOC(F)(F)F + [H] | 95.1
- C-O: [CH2]OC(=S)CCCO + [O]C(F)(F)F | 97.0
- C-O: [O]COC(=S)CCCO + F[C](F)F | 100.0
- C-H: OC[CH]CC(=S)OCOC(F)(F)F + [H] | 100.3
- C-H: OCCCC(=S)O[CH]OC(F)(F)F + [H] | 101.4
- O-H: [O]CCCC(=S)OCOC(F)(F)F + [H] | 105.4
- C-F: OCCCC(=S)OCO[C](F)F + [F] | 128.2